Geometry and vibrations (computed, gas phase, Å, at the energy minimum):

CS(=O)(=O)c1ncncc1C(=O)N[C@@]12N[C@H](F)C[C@@H]1COCS2, C12H15FN4O4S2

Harmonic vibrations (cm^-1): 18, 39, 57, 71, 74, 90, 101, 124, 135, 159, 181, 193, 206, 223, 259, 289, 300, 313, 329, 343, 355, 373, 386, 390, 423, 431, 438, 461, 508, 528, 542, 564, 573, 599, 628, 665, 699, 727, 750, 767, 795, 800, 809, 823, 850, 901, 939, 948, 959, 978, 979, 980, 989, 996, 1021, 1029, 1044, 1066, 1111, 1119, 1133, 1145, 1163, 1174, 1191, 1210, 1233, 1241, 1259, 1265, 1271, 1328, 1335, 1340, 1348, 1356, 1360, 1372, 1378, 1395, 1423, 1430, 1448, 1449, 1455, 1478, 1484, 1492, 1509, 1577, 1579, 1608, 1720, 3032, 3035, 3070, 3081, 3087, 3092, 3114, 3138, 3140, 3175, 3200, 3202, 3204, 3545, 3588
Zero-point energy: 180.6 kcal/mol
Entropy at 298.15 K (vibrations below 60 cm^-1 counted as 60): 620.3 J/(mol K)
Rotational constants (GHz): 0.406, 0.158, 0.138

38
CS(=O)(=O)c1ncncc1C(=O)N[C@@]12N[C@H](F)C[C@@H]1COCS2 C12H15FN4O4S2
N -1.509 2.763 -3.802
O -1.861 1.832 0.171
C 1.150 -0.669 1.883
O -0.981 -1.853 -1.598
H 0.930 -0.841 4.021
H 0.739 1.341 4.368
N -0.636 0.585 -4.181
O 1.352 -1.049 -1.831
F -1.372 -1.621 3.616
C 1.602 1.580 3.740
C -0.560 0.397 -2.867
S 1.008 2.141 2.126
H 0.849 0.320 -0.425
H -1.782 3.324 -1.830
C 0.267 0.557 1.609
C -0.943 1.292 -0.430
C 0.197 -2.093 -3.911
H -1.146 1.928 -5.651
C 0.122 -1.797 1.747
H -0.773 -2.159 -4.393
H 2.160 2.410 4.164
C 1.734 -0.686 3.296
C -0.938 1.361 -1.936
N 0.098 0.671 0.152
H -0.026 -2.065 0.704
H -2.059 -1.485 1.763
C -1.162 -1.184 2.301
H 2.433 -1.516 3.373
C -1.434 2.543 -2.492
H 0.919 -1.589 -4.542
N -0.946 0.226 2.298
O 2.459 0.480 3.638
S 0.036 -1.229 -2.390
H 0.552 -3.077 -3.611
H 1.954 -0.724 1.151
C -1.097 1.768 -4.583
H -1.728 0.811 2.048
H 0.390 -2.692 2.306

CS(=O)(=O)c1ncncc1OC(F)(F)F, C6H5F3N2O3S

Harmonic vibrations (cm^-1): 33, 40, 64, 84, 116, 152, 206, 217, 238, 279, 315, 358, 364, 388, 456, 472, 520, 538, 553, 580, 629, 657, 692, 727, 777, 796, 850, 937, 951, 976, 978, 1005, 1138, 1156, 1187, 1207, 1214, 1246, 1258, 1320, 1330, 1357, 1389, 1435, 1451, 1457, 1469, 1599, 1610, 3070, 3174, 3199, 3206, 3210
Zero-point energy: 78.1 kcal/mol
Entropy at 298.15 K (vibrations below 60 cm^-1 counted as 60): 485.4 J/(mol K)
Rotational constants (GHz): 0.763, 0.513, 0.351

20
CS(=O)(=O)c1ncncc1OC(F)(F)F C6H5F3N2O3S
C 0.786 -1.442 2.014
C 0.927 -2.068 -0.158
S -1.205 1.352 0.124
C -0.205 -0.093 0.497
C 0.217 -0.934 -0.524
C 0.847 -0.383 -2.700
C -1.321 2.161 1.682
F 1.688 0.522 -2.225
F 1.562 -1.474 -2.991
N 1.222 -2.321 1.118
H -0.328 2.436 2.022
N 0.074 -0.339 1.769
H -1.917 3.046 1.471
O -0.449 2.175 -0.768
O -2.499 0.871 -0.248
H 1.025 -1.640 3.049
F 0.292 0.060 -3.802
O -0.156 -0.665 -1.823
H 1.260 -2.777 -0.903
H -1.820 1.514 2.395

CS(=O)(=O)c1ncsc1S(=O)(=O)N[C@@H]1CCN1, C7H11N3O4S3

Harmonic vibrations (cm^-1): 37, 40, 47, 71, 110, 128, 143, 145, 185, 204, 230, 237, 247, 276, 326, 334, 340, 367, 420, 458, 489, 510, 517, 549, 579, 610, 671, 681, 685, 734, 781, 788, 832, 852, 865, 922, 943, 957, 978, 986, 994, 1008, 1035, 1077, 1115, 1138, 1175, 1183, 1208, 1218, 1232, 1266, 1277, 1323, 1343, 1354, 1361, 1386, 1391, 1410, 1425, 1458, 1469, 1485, 1492, 1496, 1535, 3044, 3056, 3085, 3093, 3117, 3164, 3165, 3179, 3229, 3458, 3523
Zero-point energy: 127.6 kcal/mol
Entropy at 298.15 K (vibrations below 60 cm^-1 counted as 60): 545.8 J/(mol K)
Rotational constants (GHz): 0.474, 0.325, 0.294

28
CS(=O)(=O)c1ncsc1S(=O)(=O)N[C@@H]1CCN1 C7H11N3O4S3
H -1.591 -2.078 -3.429
O -1.752 -0.772 1.964
H -2.198 -0.129 -2.000
C 1.127 -0.702 3.534
O -2.815 0.710 0.269
N -0.077 0.256 -2.194
H 1.034 -0.705 -3.789
H 1.472 0.142 4.125
H -0.520 -0.000 -4.299
O 1.138 -1.550 1.082
C -1.227 -0.580 -1.797
N 1.622 2.171 1.424
C -0.399 1.143 0.927
S -0.704 2.776 0.523
N -1.246 -1.054 -0.427
C -0.804 -1.618 -2.842
H -0.405 -1.553 -0.139
C 0.892 1.020 1.379
H 1.582 -1.627 3.885
H 1.264 4.179 0.934
S 1.691 -0.492 1.882
O 3.097 -0.264 1.887
C 0.899 3.166 0.992
H -0.270 1.247 -2.272
C 0.016 -0.480 -3.479
H 0.043 -0.782 3.519
S -1.701 -0.043 0.744
H -0.167 -2.382 -2.402

CS(=O)(=O)c1nnc(Cl)n1CC[C@@]12C[C@H]1CCCCN2, C12H19ClN4O2S

Harmonic vibrations (cm^-1): 23, 36, 43, 61, 76, 104, 122, 151, 172, 190, 197, 246, 252, 253, 290, 311, 321, 330, 362, 378, 391, 420, 430, 449, 462, 485, 503, 528, 550, 584, 612, 676, 689, 708, 719, 745, 773, 788, 816, 847, 891, 904, 927, 932, 967, 971, 982, 987, 997, 1023, 1027, 1052, 1056, 1076, 1081, 1095, 1123, 1160, 1166, 1178, 1210, 1225, 1237, 1250, 1265, 1282, 1295, 1304, 1337, 1352, 1358, 1366, 1372, 1378, 1380, 1399, 1401, 1421, 1426, 1448, 1449, 1457, 1473, 1476, 1484, 1487, 1492, 1497, 1513, 1517, 1518, 1522, 2952, 3031, 3037, 3049, 3059, 3068, 3070, 3074, 3080, 3082, 3097, 3110, 3131, 3139, 3174, 3175, 3193, 3226, 3499
Zero-point energy: 200.9 kcal/mol
Entropy at 298.15 K (vibrations below 60 cm^-1 counted as 60): 586.7 J/(mol K)
Rotational constants (GHz): 0.429, 0.233, 0.176

39
CS(=O)(=O)c1nnc(Cl)n1CC[C@@]12C[C@H]1CCCCN2 C12H19ClN4O2S
H 0.538 -0.526 0.840
C -1.558 -0.857 0.528
H -0.360 1.288 5.519
H 1.502 0.919 -2.470
N -2.171 2.349 2.119
C -1.002 1.610 4.702
H -2.051 1.533 4.971
H 0.140 -1.878 -0.198
C 0.080 0.047 -1.187
H 2.189 -2.151 -0.907
C 0.270 -1.629 -2.862
N -0.454 -0.416 -2.441
H 2.091 -0.714 -3.608
O -1.168 -0.812 3.717
H -0.751 2.614 4.374
C -1.672 1.139 2.104
C -0.116 -0.842 0.027
H -1.667 -1.534 1.371
H -1.449 -0.608 -2.404
C 1.410 0.684 -1.419
H 3.626 -1.750 -1.803
Cl -3.425 1.071 -1.226
C 0.303 1.513 -0.839
C 1.807 -1.518 -2.927
H -0.089 -1.881 -3.861
S -0.660 0.489 3.396
C 2.605 -1.420 -1.604
H 2.658 -0.131 0.161
N -2.870 2.510 0.944
H 0.299 1.747 0.217
H 3.534 0.523 -1.208
H 0.037 -2.491 -2.220
C 2.635 -0.025 -0.923
N -2.008 0.463 0.971
H -0.102 2.280 -1.483
H -2.246 -1.168 -0.256
O 0.710 0.629 3.004
C -2.744 1.384 0.292
H 2.127 -2.444 -3.412

CS(=O)(=O)c1nnc(F)c(CCO)n1, C6H8FN3O3S

Harmonic vibrations (cm^-1): 26, 52, 77, 89, 131, 173, 198, 208, 248, 273, 275, 314, 334, 414, 434, 459, 475, 506, 528, 560, 585, 644, 662, 757, 793, 801, 882, 923, 975, 980, 996, 1060, 1104, 1112, 1168, 1192, 1218, 1263, 1304, 1343, 1360, 1390, 1391, 1409, 1425, 1447, 1451, 1453, 1457, 1511, 1576, 1604, 3041, 3043, 3069, 3085, 3116, 3174, 3196, 3810
Zero-point energy: 98.0 kcal/mol
Entropy at 298.15 K (vibrations below 60 cm^-1 counted as 60): 484.7 J/(mol K)
Rotational constants (GHz): 0.897, 0.468, 0.335

22
CS(=O)(=O)c1nnc(F)c(CCO)n1 C6H8FN3O3S
O 0.652 -1.968 2.338
O -0.567 2.206 1.806
H -0.907 4.536 0.222
H -2.112 3.304 -0.263
C -0.361 0.915 -0.428
C -0.760 -1.244 -1.695
H 1.894 -3.328 1.524
N 0.225 -0.163 0.114
H -0.754 3.710 -1.360
H -0.185 -3.276 0.169
H 2.256 -1.665 1.060
C -1.074 3.612 -0.329
O 1.312 2.767 0.284
N -1.306 -0.171 -2.180
C 0.033 -1.297 -0.524
C 0.627 -2.571 -0.019
C 1.448 -2.375 1.247
F -0.967 -2.367 -2.359
S -0.062 2.430 0.488
N -1.100 0.981 -1.508
H 0.472 -1.030 2.226
H 1.238 -3.007 -0.813

CS(=O)(=O)c1nnc(NC(=O)c2ncc(/C=C/Cl)cn2)s1, C10H8ClN5O3S2

Harmonic vibrations (cm^-1): 15, 19, 37, 39, 53, 82, 93, 100, 117, 128, 154, 164, 205, 241, 247, 273, 295, 330, 349, 363, 382, 396, 409, 430, 499, 501, 510, 548, 595, 637, 641, 654, 657, 688, 707, 709, 775, 810, 816, 842, 854, 887, 923, 952, 969, 979, 982, 991, 1058, 1115, 1121, 1151, 1195, 1213, 1244, 1282, 1292, 1323, 1327, 1333, 1353, 1390, 1414, 1442, 1454, 1459, 1465, 1481, 1561, 1590, 1625, 1665, 1767, 3064, 3172, 3175, 3175, 3179, 3186, 3214, 3577
Zero-point energy: 118.8 kcal/mol
Entropy at 298.15 K (vibrations below 60 cm^-1 counted as 60): 615.1 J/(mol K)
Rotational constants (GHz): 1.392, 0.063, 0.061

29
CS(=O)(=O)c1nnc(NC(=O)c2ncc(/C=C/Cl)cn2)s1 C10H8ClN5O3S2
C -0.971 -3.901 1.797
S 0.011 2.248 -1.948
O -1.277 -0.067 -1.330
H -2.651 -4.221 0.470
H -0.237 -5.427 3.172
C 1.199 3.494 -1.858
Cl -2.380 -7.169 3.746
N 2.115 3.347 -0.951
C -2.255 -5.768 2.766
C 0.905 1.527 -0.660
S 1.179 4.880 -2.960
C -1.111 -5.095 2.627
O 2.242 4.729 -3.901
C 0.082 -3.012 2.009
H 2.525 6.002 -1.410
C -0.675 -1.678 0.346
O -0.175 4.997 -3.408
N -1.703 -2.459 0.029
C -0.518 -0.408 -0.451
H -3.183 -5.487 2.291
H 1.157 -0.017 0.668
C -1.835 -3.566 0.749
N 1.948 2.195 -0.240
H 0.776 6.322 -1.149
H 1.634 7.093 -2.519
H 0.818 -3.200 2.781
N 0.572 0.329 -0.079
C 1.570 6.214 -1.882
N 0.237 -1.902 1.292